Electron affinities of radicals, calculated (gas phase, 298.15 K, machine-learned potential, ±2 kJ/mol)

| radical | anion | electron affinity (kJ/mol) |
| --- | --- | --- |
| [C]#Cc1nncc(OCC)c1O | [C-]#Cc1nncc(OCC)c1O | 381.5 |
| C#Cc1nncc(OCC)c1[O] | C#Cc1nncc(OCC)c1[O-] | 314.0 |
| [C]#Cc1nncnc1OCCS(C)(=O)=O | [C-]#Cc1nncnc1OCCS(C)(=O)=O | 408.4 |
| C#Cc1nncnc1OCCS([CH2])(=O)=O | C#Cc1nncnc1OCCS([CH2-])(=O)=O | 252.1 |
| [C]#Cc1nnco1 | [C-]#Cc1nnco1 | 387.2 |